Heats of reaction (computed, isolated molecules, 298.15 K, ±0.03 eV)

reaction	ΔH (eV)	ΔG (eV)
CC(=O)NCSCF + OO ⇌ CC(=O)NCS(=O)CF + O	-2.064	-1.999
CC(=O)NCSCF + ClCl ⇌ O=C(CCl)NCSCF + Cl	-1.143	-1.087
CC(=O)NCSCF + ClCl ⇌ CC(=O)NC(Cl)SCF + Cl	-1.214	-1.180
CC(=O)NCSCF + O ⇌ CC(=O)O + NCSCF	0.172	0.121
Sc1ccnc(Cc2ccccc2)n1 + O[N+](=O)[O-] ⇌ O=[N+]([O-])c1ccccc1Cc1nccc(S)n1 + O	-1.294	-1.189
Sc1ccnc(Cc2ccccc2)n1 + O[N+](=O)[O-] ⇌ O=[N+]([O-])c1ccc(Cc2nccc(S)n2)cc1 + O	-1.348	-1.275
Sc1ccnc(Cc2ccccc2)n1 + C ⇌ Cc1ccccc1 + Cc1nccc(S)n1	0.107	-0.059
Sc1ccnc(Cc2ccccc2)n1 + ClCl ⇌ Sc1ccnc(C(Cl)c2ccccc2)n1 + Cl	-1.149	-1.120